## Electron affinities of radicals (computed, gas phase, 298.15 K, ±0.5 kcal/mol)

radical: anion, electron affinity (kcal/mol)
- CCCC(C)CC[O]: CCCC(C)CC[O-], 44.5
- COC(=O)[CH]C(C)CF: COC(=O)[CH-]C(C)CF, 44.4
- COCC(C)[CH]C(C)=O: COCC(C)[CH-]C(C)=O, 43.0
- [CH2]C(=O)CC(C)COC: [CH2-]C(=O)CC(C)COC, 44.5
- COCC(C)CC[O]: COCC(C)CC[O-], 45.8